Geometry, computed (gas phase, Å, at the energy minimum)

CCC/C=N\CC(C)=O, C7H13NO:

Rotational constants (GHz): 2.494, 0.949, 0.767

22
CCC/C=N\CC(C)=O C7H13NO
H 0.56 -1.15 1.61
H -0.37 3.53 -0.89
H 0.40 -2.79 1.01
C 0.76 -1.18 -1.12
C 0.55 1.09 -1.66
H 1.33 -2.11 -1.21
C 0.55 3.30 -0.36
C 0.78 1.81 -0.33
H 1.37 3.77 -0.91
H -1.11 -2.42 2.96
H -0.98 -0.33 -0.16
N 1.23 -0.18 -1.75
H -1.89 -1.09 2.12
C -0.13 -1.84 1.12
C -0.47 -1.29 -0.26
H -0.53 1.01 -1.77
H 0.91 1.73 -2.46
O 1.11 1.22 0.67
H -2.06 -2.74 1.51
H 0.52 3.68 0.65
C -1.37 -2.04 1.98
H -1.16 -1.98 -0.75

CCC/C=N/CC(C)C, C8H17N:

Rotational constants (GHz): 4.157, 0.594, 0.546

26
CCC/C=N/CC(C)C C8H17N
H 0.64 1.45 0.05
C -2.34 -0.67 0.34
C 0.91 0.39 0.19
C 3.36 0.66 -0.26
H -1.36 -0.55 -1.56
H 3.20 1.73 -0.40
H 4.33 0.56 0.22
H 2.40 -0.96 0.81
H -3.80 -0.73 -1.26
H 3.55 -1.11 -1.48
H -1.25 -0.40 2.20
H -4.50 -0.75 0.36
H -3.00 -0.50 2.39
H -2.22 -1.76 0.38
C 2.29 0.11 0.69
H 4.13 0.36 -2.26
C -3.70 -0.33 -0.25
H 2.40 0.06 -2.11
H -3.84 0.75 -0.30
H -1.32 0.96 -0.63
H -2.28 0.97 1.74
C -2.21 -0.12 1.75
C -1.23 -0.13 -0.56
C 3.36 -0.04 -1.61
H 2.40 0.58 1.67
N 0.08 -0.53 -0.09